Bonds broken and formed (calculated, isolated molecules, 298.15 K, bond dissociation enthalpies in kJ/mol, from a machine-learned potential, ±1.8 kJ/mol):

C#CC=S + CCl -> C#CC(C)=S + Cl: ΔH -54.4 kJ/mol
  broken: C-H in C#CC=S 355.7, C-Cl in CCl 349.7
  formed: C-C in C#CC(C)=S 328.7, H-Cl in Cl 431.1

CC(C)C=S + N -> CN + CCC=S: ΔH 53.3 kJ/mol
  broken: C-C in CC(C)C=S 282.1, N-H in N 448.6
  formed: C-N in CN 352.4, C-H in CCC=S 325.0

CC=S + O -> OCC=S + [H][H]: ΔH 85.7 kJ/mol
  broken: C-H in CC=S 345.0, O-H in O 496.4
  formed: C-O in OCC=S 320.3, H-H in [H][H] 435.4

CCC=S + ClCl -> CCl + S=CCCl: ΔH -76.3 kJ/mol
  broken: C-C in CCC=S 293.2, Cl-Cl in ClCl 242.0
  formed: C-Cl in CCl 349.7, C-Cl in S=CCCl 261.8